Reaction energies, calculated (isolated molecules, 298.15 K, ±0.7 kcal/mol):

reaction: reaction enthalpy (kcal/mol) | Gibbs energy of reaction (kcal/mol)
Oc1nc2ccc(Br)cc2[nH]1 + chlorine, ClCl = Oc1nc2c(Cl)cc(Br)cc2[nH]1 + hydrogen chloride, Cl: -27.7 | -27.2
Oc1nc2ccc(Br)cc2[nH]1 + nitric acid, O[N+](=O)[O-] = O=[N+]([O-])c1c(Br)ccc2nc(O)[nH]c12 + water, O: -25.4 | -23.6
Oc1nc2ccc(Br)cc2[nH]1 + chlorine, ClCl = Oc1nc2cc(Cl)c(Br)cc2[nH]1 + hydrogen chloride, Cl: -26.6 | -26.0
Oc1nc2ccc(Br)cc2[nH]1 + hydrogen chloride, Cl = Oc1nc2ccc(Cl)cc2[nH]1 + hydrogen bromide, Br: 1.2 | 1.2
C=CC=C(CC=C)C(=O)N(C)C + water, O = C=CC=C(CC(C)O)C(=O)N(C)C: -15.1 | -2.8
C=CC=C(CC=C)C(=O)N(C)C + methane, C = C=CC=CC(=O)N(C)C + 1-butene, C=CCC: 5.3 | 2.4
C=CC=C(CC=C)C(=O)N(C)C + hydrogen, [H][H] = C=CCC(CC=C)C(=O)N(C)C: -23.4 | -14.9
C=CC=C(CC=C)C(=O)N(C)C + hydrogen chloride, Cl = C=CC=C(CC(C)Cl)C(=O)N(C)C: -19.2 | -7.7
CC(=O)OCOC(=O)CC=O + hydrogen, [H][H] = CC(=O)OCOC(=O)CCO: -20.8 | -12.2
CC(=O)OCOC(=O)CC=O + methanol, CO = COC(O)CC(=O)OCOC(C)=O: -13.5 | -0.3
CC(=O)OCOC(=O)CC=O + water, O = CC(=O)OCOC(=O)CC(O)O: -10.5 | 1.2
CC(=O)OCOC(=O)CC=O + hydroxylamine, NO = CC(=O)OCOC(=O)CC=NO + water, O: -14.2 | -13.3
C=Cc1ccc(P(=O)(O)O)o1 + hydrogen bromide, Br = CC(Br)c1ccc(P(=O)(O)O)o1: -13.7 | -3.1
C=Cc1ccc(P(=O)(O)O)o1 + nitric acid, O[N+](=O)[O-] = C=Cc1oc(P(=O)(O)O)cc1[N+](=O)[O-] + water, O: -26.1 | -25.1
C=Cc1ccc(P(=O)(O)O)o1 + water, O = O=P(O)(O)c1ccc(CCO)o1: -6.2 | 4.7
C=Cc1ccc(P(=O)(O)O)o1 + hydrogen chloride, Cl = CC(Cl)c1ccc(P(=O)(O)O)o1: -12.0 | -1.5
CCc1cscc1C(C)=O + methane, C = acetaldehyde, CC=O + CCc1cscc1C: 10.6 | 7.8
CCc1cscc1C(C)=O + nitric acid, O[N+](=O)[O-] = CCc1csc([N+](=O)[O-])c1C(C)=O + water, O: -21.9 | -20.9
CCc1cscc1C(C)=O + hydroxylamine, NO = CCc1cscc1C(C)=NO + water, O: -9.3 | -8.1
CCc1cscc1C(C)=O + water, O = CCc1cscc1C(C)(O)O: -1.6 | 10.4
C(=CC1CC1)CCc1ccccc1 + hydrogen chloride, Cl = ClC(CCc1ccccc1)CC1CC1: -15.4 | -4.4
C(=CC1CC1)CCc1ccccc1 + hydrogen, [H][H] = c1ccc(CCCCC2CC2)cc1: -26.7 | -17.9
C(=CC1CC1)CCc1ccccc1 + chlorine, ClCl = ClC1CC1C=CCCc1ccccc1 + hydrogen chloride, Cl: -28.5 | -27.7
C(=CC1CC1)CCc1ccccc1 + water, O = OC(CCCc1ccccc1)C1CC1: -9.3 | 2.1